# Calculated geometry and vibrations (isolated molecules, Å, at the energy minimum)

## C#CC[SiH2]CC(C)=O, C6H10OSi

Vibrational wavenumbers, cm⁻¹: 38, 40, 85, 114, 142, 160, 214, 328, 377, 428, 501, 524, 578, 619, 636, 646, 661, 734, 767, 824, 848, 910, 958, 966, 974, 1027, 1130, 1156, 1180, 1202, 1267, 1394, 1441, 1451, 1474, 1486, 1756, 2168, 2234, 2261, 3042, 3045, 3057, 3098, 3112, 3122, 3165, 3466
Zero-point energy: 3.770 eV
Entropy at 298.15 K (vibrations below 60 cm^-1 counted as 60): 422.9 J/(mol K)
Rotational constants (GHz): 3.016, 0.963, 0.860

18
C#CC[SiH2]CC(C)=O C6H10OSi
H 1.11 2.73 0.87
H 0.09 -2.60 1.54
H -0.90 0.30 -1.23
H -2.22 -3.42 -1.92
C 0.03 -1.96 0.66
C 1.40 2.56 -0.17
O 1.70 0.39 -1.10
H 2.47 2.65 -0.28
H -2.04 -0.38 1.55
H 1.04 -1.84 0.27
H 0.17 0.30 2.22
H -1.11 1.75 -0.23
Si -0.64 -0.27 1.12
C -0.83 -2.57 -0.35
C 0.94 1.20 -0.61
H 0.90 3.32 -0.77
C -0.51 0.86 -0.38
C -1.58 -3.01 -1.18

## C#CC[SiH2]CCC=C, C7H12Si

Vibrational wavenumbers, cm⁻¹: 38, 68, 93, 115, 136, 171, 268, 332, 342, 424, 437, 507, 607, 619, 628, 650, 680, 689, 775, 825, 878, 922, 936, 939, 963, 972, 1022, 1040, 1064, 1170, 1189, 1196, 1226, 1310, 1322, 1353, 1444, 1450, 1461, 1501, 1692, 2165, 2241, 2242, 3024, 3029, 3045, 3071, 3082, 3094, 3134, 3142, 3232, 3463
Zero-point energy: 4.427 eV
Entropy at 298.15 K (vibrations below 60 cm^-1 counted as 60): 421.8 J/(mol K)
Rotational constants (GHz): 2.201, 1.069, 0.987

20
C#CC[SiH2]CCC=C C7H12Si
H 1.87 1.45 -0.77
H 0.48 2.30 1.08
H 2.25 0.54 1.72
H 0.87 -0.62 -2.81
H 0.23 1.74 -1.31
H -1.03 -2.38 -1.38
C -2.88 0.25 -1.62
C 0.38 1.26 0.79
H -3.66 0.91 -1.91
C 0.65 -0.51 2.55
C 1.17 0.40 1.73
C 0.84 1.10 -0.67
C -2.02 -0.53 -1.28
H 1.26 -1.10 3.21
H 1.80 -1.51 -0.79
H -0.42 -0.67 2.59
H -0.68 1.01 0.87
Si 0.74 -0.64 -1.34
H -0.95 -1.59 0.19
C -0.93 -1.41 -0.89

## C#CC[SiH2]CCOC, C6H12OSi

Vibrational wavenumbers, cm⁻¹: 40, 71, 88, 109, 135, 169, 231, 251, 328, 334, 426, 504, 514, 608, 623, 648, 668, 690, 780, 818, 886, 956, 964, 976, 998, 1055, 1163, 1172, 1182, 1188, 1193, 1231, 1260, 1313, 1415, 1446, 1450, 1480, 1499, 1515, 1538, 2164, 2238, 2259, 2982, 2995, 3017, 3046, 3048, 3051, 3096, 3099, 3141, 3465
Zero-point energy: 4.434 eV
Entropy at 298.15 K (vibrations below 60 cm^-1 counted as 60): 428.3 J/(mol K)
Rotational constants (GHz): 2.174, 1.074, 0.932

20
C#CC[SiH2]CCOC C6H12OSi
H 0.64 -1.63 0.51
H 2.00 -0.37 -1.77
H -0.56 2.31 0.59
O 1.13 1.14 0.71
C -2.47 -2.13 -0.15
H 0.70 0.58 2.65
C 1.30 1.30 2.09
C -0.22 1.30 0.32
C -1.27 -2.05 -0.25
H 0.11 1.89 -1.72
Si 0.54 -0.53 -1.68
C -0.32 1.05 -1.17
H -1.37 0.99 -1.45
C 0.16 -1.89 -0.43
H -3.52 -2.22 -0.04
H 0.04 -0.96 -3.01
H 1.01 2.31 2.41
H 0.61 -2.83 -0.77
H 2.35 1.15 2.31
H -0.85 0.59 0.87